# Conformers of CP(C)COC(=S)CCC#N, calculated (isolated molecules, atoms numbered as in the SMILES, hydrogens last, ±0.4 kJ/mol)

conformer: shape | relative energy (kJ/mol)
1: C1-P2-C4-O5 -49°; P2-C4-O5-C6 -173°; C4-O5-C6-S7 -2°; O5-C6-C8-C9 -103°; C6-C8-C9-C10 62° | 0.0
2: C1-P2-C4-O5 76°; P2-C4-O5-C6 -176°; C4-O5-C6-S7 -3°; O5-C6-C8-C9 -102°; C6-C8-C9-C10 61° | 3.5
3: C1-P2-C4-O5 52°; P2-C4-O5-C6 -175°; C4-O5-C6-S7 -2°; O5-C6-C8-C9 -35°; C6-C8-C9-C10 -57° | 3.6
4: C1-P2-C4-O5 -50°; P2-C4-O5-C6 -180°; C4-O5-C6-S7 0°; O5-C6-C8-C9 -80°; C6-C8-C9-C10 178° | 4.4